# Computed heats of reaction (isolated molecules, 298.15 K, machine-learned potential, ±4 kJ/mol)

reaction: type | heat of reaction (kJ/mol) | ΔG (kJ/mol) | log10 K
O=S(=O)(Nc1ncsn1)c1c[nH]nn1 + nitric acid, O[N+](=O)[O-] -> O=[N+]([O-])c1[nH]nnc1S(=O)(=O)Nc1ncsn1 + water, O: nitration of the aromatic ring with nitric acid | -64.4 | -56.2 | 9.8
O=S(=O)(Nc1ncsn1)c1c[nH]nn1 + chlorine, ClCl -> O=S(=O)(Nc1ncsn1)c1nn[nH]c1Cl + hydrogen chloride, Cl: chlorination of the aromatic ring | -94.2 | -90.1 | 15.8